Heats of reaction (computed, isolated molecules, 298.15 K, ±3 kJ/mol):

| reaction | type | heat of reaction (kJ/mol) |
| --- | --- | --- |
| O=C(Cl)C=CCO + hydrogen bromide, Br ⇌ O=C(Cl)C(Br)CCO | addition of hydrogen bromide to the C=C bond | -53.8 |
| O=C(Cl)C=CCO + hydrogen chloride, Cl ⇌ O=C(Cl)C(Cl)CCO | addition of hydrogen chloride to the C=C bond | -42.8 |
| CC(C)(C)CCCCCC=O + methylamine, CN ⇌ CN=CCCCCCC(C)(C)C + water, O | imine formation with methylamine | -18.9 |
| CC(C)(C)CCCCCC=O + methane, C ⇌ formaldehyde, C=O + CCCCCCC(C)(C)C | exchange of groups with methane | 46.2 |
| COc1ccc2ccc([N+](=O)[O-])cc2n1 + chlorine, ClCl ⇌ COc1ccc2cc(Cl)c([N+](=O)[O-])cc2n1 + hydrogen chloride, Cl | chlorination of the aromatic ring | -91.4 |
| COc1ccc2ccc([N+](=O)[O-])cc2n1 + 3 hydrogen, [H][H] ⇌ COc1ccc2ccc(N)cc2n1 + 2 water, O | reduction of the nitro group with hydrogen | -461.9 |